Isomers of C12H14FN (calculated, isolated molecules, 298.15 K, ±1 kJ/mol)

{"isomer": "Fc1ccc(/C=N\\CC2CCC2)cc1", "relative_enthalpy_kj_per_mol": 27}
{"isomer": "Fc1ccc(/C=N/CC2CCC2)cc1", "relative_enthalpy_kj_per_mol": 0}